Isomers, calculated (isolated molecules, 298.15 K):

C9H17NO (±0.2 kcal/mol):

isomer	relative enthalpy (kcal/mol)
CC[C@H]1CCCC[C@@H]1C(N)=O	0.0
CC[C@H]1CCCC[C@H]1C(N)=O	1.8

C8H7F3OS (±0.6 kcal/mol):

isomer	relative enthalpy (kcal/mol)
FC(F)(F)O/C=C\Cc1cccs1	15.1
CSc1ccc(OC(F)(F)F)cc1	0.0
C=C(C)c1ccc(OC(F)(F)F)s1	14.9

C12H14O2 (±0.2 kcal/mol):

isomer	relative enthalpy (kcal/mol)
COC/C=C/C=C\Oc1ccccc1	0.0
COC/C=C\C=C\Oc1ccccc1	1.6
COC/C=C\C=C/Oc1ccccc1	1.4
COC/C=C/C=C/Oc1ccccc1	0.3